Relaxed molecules, computed positions (bohr). Atoms in the order of the SMILES, hydrogens last

22
C9H12O
C -5.658 -3.707 4.316
C -3.209 -3.125 4.292
C -2.202 -0.472 4.222
C -0.739 0.005 1.846
C 1.734 0.530 1.779
C 3.210 0.950 -0.558
O 5.472 1.328 -0.424
C 1.852 0.872 -3.086
C 3.518 1.588 -5.250
C 2.939 3.390 -6.907
H -7.092 -2.249 4.309
H -6.288 -5.648 4.356
H -1.811 -4.623 4.296
H -3.783 0.849 4.337
H -0.979 -0.133 5.849
H -1.796 -0.145 0.097
H 2.825 0.665 3.506
H 0.199 2.103 -3.009
H 1.135 -1.053 -3.332
H 5.278 0.564 -5.428
H 1.205 4.465 -6.749
H 4.184 3.842 -8.459

Bonds of each atom but hydrogen, with their lengths:
C1: C2 2.517, H11 2.045, H12 2.041
C2: C1 2.517, C3 2.839, H13 2.049
C3: C2 2.839, C4 2.831, H14 2.063, H15 2.063
C4: C3 2.831, C5 2.529, H16 2.049
C5: C4 2.529, C6 2.796, H17 2.047
C6: C5 2.796, O7 2.297, C8 2.871
O7: C6 2.297
C8: C6 2.871, C9 2.823, H18 2.062, H19 2.069
C9: C8 2.823, C10 2.516, H20 2.044
C10: C9 2.516, H21 2.046, H22 2.040

Double bonds: C1=C2, C4=C5, C6=O7, C9=C10

C4=C5 E: C3 and C6 on opposite sides

SMILES: C=CC/C=C/C(=O)CC=C

---

19
C6H10N2O
C -0.548 4.750 1.215
N -1.702 2.586 -0.031
C -0.905 0.391 0.550
C 1.181 -0.081 2.467
O 1.753 -2.650 2.881
C -2.071 -1.826 -0.811
C -0.753 -2.286 -3.359
C 1.937 -2.807 -3.004
N 4.044 -3.180 -2.555
H -0.755 4.649 3.268
H -1.459 6.465 0.556
H 1.469 4.881 0.791
H 2.860 0.979 1.896
H 0.578 0.694 4.281
H 2.915 -3.187 1.592
H -1.963 -3.520 0.346
H -4.038 -1.374 -1.194
H -0.938 -0.610 -4.540
H -1.606 -3.875 -4.350

Bonds of each atom but hydrogen, with their lengths:
C1: N2 2.751, H10 2.066, H11 2.051, H12 2.065
N2: C1 2.751, C3 2.406
C3: N2 2.406, C4 2.872, C6 2.851
C4: C3 2.872, O5 2.664, H13 2.066, H14 2.063
O5: C4 2.664, H15 1.817
C6: C3 2.851, C7 2.905, H16 2.054, H17 2.054
C7: C6 2.905, C8 2.763, H18 2.059, H19 2.058
C8: C7 2.763, N9 2.186
N9: C8 2.186

Double bond: N2=C3
Triple bond: C8#N9

N2=C3 Z: C1 and C4 on the same side

SMILES: C/N=C(\CO)CCC#N